**Reaction thermochemistry, calculated (gas phase, 298.15 K, from a machine-learned potential, ±2 kJ/mol)**

| reaction | type | heat of reaction (kJ/mol) | ΔG (kJ/mol) |
| --- | --- | --- | --- |
| N#CCC1=CC1 + ClCl = N#CC(Cl)C1=CC1 + Cl | chlorination of a saturated carbon | -91 | -89 |
| N#CCC1=CC1 + O = NC(=O)CC1=CC1 | addition of water to the C≡N bond | -80 | -33 |
| N#CCC1=CC1 + Cl = N#CCC1(Cl)CC1 | addition of hydrogen chloride to the C=C bond | -164 | -115 |
| N#CCC1=CC1 + O = N#CCC1CC1O | addition of water to the C=C bond | -143 | -92 |